Computed conformers (isolated molecules, atoms numbered as in the SMILES, hydrogens last, from a machine-learned potential, ±0.1 kcal/mol)

**CC#C[C@H]1NC(=O)[C@@H]1O**

conformer	shape	ΔE (kcal/mol)
1	C6-C8-O9-H16 51°	0.00
2	C6-C8-O9-H16 56°	0.00
3	C6-C8-O9-H16 -21°	0.37
4	C6-C8-O9-H16 159°	1.20

**CC#C[C@H]1NC(=O)[C@@H]1OC(F)(F)F**

conformer	shape	ΔE (kcal/mol)
1	C6-C8-O9-C10 173°; C8-O9-C10-F11 177°	0.00
2	C6-C8-O9-C10 173°; C8-O9-C10-F11 58°	0.00
3	C6-C8-O9-C10 107°; C8-O9-C10-F11 64°	0.87
4	C6-C8-O9-C10 -63°; C8-O9-C10-F11 40°	2.16
5	C6-C8-O9-C10 -38°; C8-O9-C10-F11 62°	2.48

**CC#C[C@H]1NC(=O)[C@@H]1Oc1ccccc1**

conformer	shape	ΔE (kcal/mol)
1	C6-C8-O9-C10 -179°; C8-O9-C10-C11 -172°	0.00
2	C6-C8-O9-C10 89°; C8-O9-C10-C11 157°	0.19
3	C6-C8-O9-C10 90°; C8-O9-C10-C11 -25°	0.19
4	C6-C8-O9-C10 89°; C8-O9-C10-C11 156°	0.20